Calculated positions (Å) and forces (eV/Å, ±0.009), distorted molecules. Atoms in the order of the SMILES, hydrogens last

## CC(=O)OC1=CCC[C@H]1c1ccc(Cl)cc1

Energy above the relaxed shape: 2.663 eV

Positions:
C1 -2.988 -1.716 0.520
C2 -2.291 -0.716 -0.460
O3 -1.917 -0.910 -1.637
O4 -1.947 0.361 0.261
C5 -1.094 1.153 -0.362
C6 -1.172 2.499 -0.496
C7 -0.115 3.130 -1.105
C8 0.945 2.118 -1.108
C9 0.292 0.728 -0.923
C10 0.859 -0.309 -0.047
C11 1.155 -0.118 1.318
C12 1.760 -1.031 2.073
C13 2.227 -2.141 1.451
Cl14 2.925 -3.379 2.517
C15 1.992 -2.459 0.103
C16 1.401 -1.492 -0.608
H17 -3.716 -1.190 1.085
H18 -3.609 -2.392 -0.118
H19 -2.295 -2.217 1.170
H20 -2.233 3.053 -0.122
H21 0.229 4.133 -0.617
H22 -0.250 3.416 -2.167
H23 1.582 2.221 -0.068
H24 1.788 2.080 -1.798
H25 0.134 0.381 -1.852
H26 0.735 0.900 1.748
H27 1.819 -0.899 3.165
H28 2.367 -3.448 -0.289
H29 1.182 -1.657 -1.635

Forces:
C1 -0.894 0.197 -3.033
C2 0.963 -2.656 -1.313
O3 -1.582 0.581 3.388
O4 -1.097 -0.554 0.290
C5 3.090 3.718 -1.586
C6 -7.934 -1.271 3.490
C7 3.339 4.678 -2.385
C8 4.357 -2.093 4.586
C9 -1.685 1.566 2.549
C10 2.966 -1.008 0.588
C11 -3.392 4.837 -1.551
C12 0.681 -0.350 2.396
C13 0.423 -2.833 0.375
Cl14 -0.081 0.346 -0.560
C15 2.052 -1.895 1.881
C16 -2.126 1.661 -1.342
H17 -0.342 0.709 0.781
H18 0.944 0.054 0.611
H19 0.376 -0.185 -0.037
H20 3.137 -1.378 -1.120
H21 -0.632 -1.720 -0.627
H22 -0.670 0.062 0.318
H23 -1.433 0.063 -2.103
H24 -0.623 0.384 -0.620
H25 -0.538 -1.813 -3.214
H26 0.989 -2.224 -0.520
H27 0.295 -0.160 -0.753
H28 -0.572 1.419 0.321
H29 -0.009 -0.137 -0.810

## COC(=O)c1cnn[nH]1

Energy above the relaxed shape: 1.097 eV

Positions:
C1 0.750 -2.390 0.783
O2 0.817 -1.064 0.409
C3 -0.427 -0.420 0.147
O4 -1.383 -0.976 0.399
C5 -0.260 0.940 -0.350
C6 0.832 1.795 -0.621
N7 0.317 2.903 -1.051
N8 -0.984 2.850 -0.967
N9 -1.399 1.742 -0.462
H10 0.176 -3.020 0.148
H11 0.276 -2.447 1.810
H12 1.807 -2.805 0.905
H13 1.901 1.577 -0.660
H14 -2.349 1.406 -0.334

Forces:
C1 0.870 -1.215 3.079
O2 -0.300 2.605 -1.661
C3 7.379 0.967 0.038
O4 -6.492 -2.601 0.944
C5 0.059 0.019 1.253
C6 -0.503 -3.697 0.251
N7 -0.840 2.335 -0.595
N8 -1.700 3.605 -0.725
N9 3.385 -3.015 -0.205
H10 -0.433 -0.333 -0.838
H11 0.441 -0.145 -1.022
H12 -1.421 0.808 -0.439
H13 -0.622 0.046 0.195
H14 0.176 0.622 -0.273